**Reaction energies, calculated (isolated molecules, 298.15 K, machine-learned potential, ±0.6 kcal/mol)**

reaction: type, ΔH (kcal/mol)
- O=[N+]([O-])C1CN1Cl + ClCl → O=[N+]([O-])C1C(Cl)N1Cl + Cl: chlorination of a saturated carbon, -24.0
- O=[N+]([O-])C1CN1Cl + 3 [H][H] → NC1CN1Cl + 2 O: reduction of the nitro group with hydrogen, -112.6
- O=[N+]([O-])C1CN1Cl + ClCl → O=[N+]([O-])C1(Cl)CN1Cl + Cl: chlorination of a saturated carbon, -21.2